## Conformers (computed, gas phase, atoms numbered as in the SMILES, hydrogens last, ±0.1 kcal/mol)

### CNC[C@]1(N)[C@@H](OC)CCO[C@@]1(C=O)NC

conformer: shape, ΔE (kcal/mol)
- 1: C1-N2-C3-C4 164°; N2-C3-C4-N5 168°; C3-C4-N5-H23 176°; C4-C6-O7-C8 -171°; O11-C12-C13-O14 -17°; C3 on C4 equatorial; N5 on C4 axial; O7 on C6 equatorial; C13 on C12 axial; N15 on C12 equatorial; hydrogen bond N15-H···N5 2.21 Å, 0.00
- 2: C1-N2-C3-C4 164°; N2-C3-C4-N5 164°; C3-C4-N5-H23 36°; C4-C6-O7-C8 -168°; O11-C12-C13-O14 -19°; C3 on C4 equatorial; N5 on C4 axial; O7 on C6 equatorial; C13 on C12 axial; N15 on C12 equatorial, 3.67
- 3: C1-N2-C3-C4 -178°; N2-C3-C4-N5 77°; C3-C4-N5-H23 -23°; C4-C6-O7-C8 -156°; O11-C12-C13-O14 6°; C3 on C4 axial; N5 on C4 equatorial; O7 on C6 axial; C13 on C12 equatorial; N15 on C12 axial; hydrogen bond N5-H···O7 2.15 Å, 6.32
- 4: C1-N2-C3-C4 -174°; N2-C3-C4-N5 -57°; C3-C4-N5-H23 -103°; C4-C6-O7-C8 -171°; O11-C12-C13-O14 130°, 6.70
- 5: C1-N2-C3-C4 176°; N2-C3-C4-N5 177°; C3-C4-N5-H23 -53°; C4-C6-O7-C8 -155°; O11-C12-C13-O14 -10°, 6.71

### CC(C)[C@H]1C[C@@H](F)OC1=O

- 1: C1-C2-C4-C5 69°, 0.00
- 2: C1-C2-C4-C5 66°, 1.13
- 3: C1-C2-C4-C5 51°, 1.68

### CS(=O)(=O)[C@H](O)CC(N)=O

- 1: C1-S2-C5-O6 -49°; S2-C5-O6-H15 -92°; S2-C5-C7-C8 75°; C5-C7-C8-N9 -134°; C7-C8-N9-H18 22°; hydrogen bond O6-H···O10 1.80 Å, 0.00
- 2: C1-S2-C5-O6 -49°; S2-C5-O6-H15 -166°; S2-C5-C7-C8 -180°; C5-C7-C8-N9 151°; C7-C8-N9-H18 -1°; hydrogen bond O6-H···O10 1.88 Å, 1.89
- 3: C1-S2-C5-O6 -54°; S2-C5-O6-H15 -81°; S2-C5-C7-C8 97°; C5-C7-C8-N9 -41°; C7-C8-N9-H18 -171°; hydrogen bond N9-H···O3 1.93 Å, 2.81

### OCC/C=C\[C@H](O)c1cccs1

- 1: H13-O1-C2-C3 84°; O1-C2-C3-C4 -65°; C2-C3-C4-C5 87°; C4-C5-C6-O7 4°; C5-C6-O7-H21 -64°; hydrogen bond O7-H···O1 1.92 Å, 0.00
- 2: H13-O1-C2-C3 -60°; O1-C2-C3-C4 66°; C2-C3-C4-C5 -96°; C4-C5-C6-O7 -122°; C5-C6-O7-H21 -168°, 0.25
- 3: H13-O1-C2-C3 61°; O1-C2-C3-C4 -73°; C2-C3-C4-C5 85°; C4-C5-C6-O7 -103°; C5-C6-O7-H21 -177°; hydrogen bond O1-H···O7 2.11 Å, 0.56
- 4: H13-O1-C2-C3 -62°; O1-C2-C3-C4 66°; C2-C3-C4-C5 -92°; C4-C5-C6-O7 -118°; C5-C6-O7-H21 -88°, 1.85
- 5: H13-O1-C2-C3 -60°; O1-C2-C3-C4 66°; C2-C3-C4-C5 -94°; C4-C5-C6-O7 -129°; C5-C6-O7-H21 -164°, 2.09

### NNc1cccc2c(CCc3ccc[nH]3)cccc12

- 1: H20-N1-N2-C3 82°; N1-N2-C3-C4 -17°; C7-C8-C9-C10 -78°; C8-C9-C10-C11 176°; C9-C10-C11-C12 0°, 0.00
- 2: H20-N1-N2-C3 -36°; N1-N2-C3-C4 -17°; C7-C8-C9-C10 -80°; C8-C9-C10-C11 -180°; C9-C10-C11-C12 106°, 0.18
- 3: H20-N1-N2-C3 36°; N1-N2-C3-C4 17°; C7-C8-C9-C10 174°; C8-C9-C10-C11 -78°; C9-C10-C11-C12 -138°, 0.80
- 4: H20-N1-N2-C3 -82°; N1-N2-C3-C4 17°; C7-C8-C9-C10 179°; C8-C9-C10-C11 73°; C9-C10-C11-C12 5°, 1.32
- 5: H20-N1-N2-C3 -89°; N1-N2-C3-C4 -12°; C7-C8-C9-C10 -78°; C8-C9-C10-C11 178°; C9-C10-C11-C12 -104°, 1.35

### CC(=O)CC(=O)B(O)O

- 1: C1-C2-C4-C5 110°; C2-C4-C5-O6 -116°; C4-C5-B7-O8 -13°; C5-B7-O8-H15 -11°; C5-B7-O9-H16 3°; hydrogen bond O8-H···O3 1.87 Å; hydrogen bond O9-H···O6 2.30 Å, 0.00
- 2: C1-C2-C4-C5 -168°; C2-C4-C5-O6 -118°; C4-C5-B7-O8 -170°; C5-B7-O8-H15 0°; C5-B7-O9-H16 180°, 0.79
- 3: C1-C2-C4-C5 106°; C2-C4-C5-O6 -98°; C4-C5-B7-O8 148°; C5-B7-O8-H15 179°; C5-B7-O9-H16 -5°; hydrogen bond O9-H···O3 1.83 Å, 1.27
- 4: C1-C2-C4-C5 -82°; C2-C4-C5-O6 78°; C4-C5-B7-O8 -6°; C5-B7-O8-H15 180°; C5-B7-O9-H16 0°; hydrogen bond O9-H···O6 2.29 Å, 1.84